# Calculated effects of one substituent (gas phase, 298.15 K, machine-learned potential, ±2 kJ/mol)

## Bond dissociation enthalpy

substituent	molecule	product	bond dissociation enthalpy (kJ/mol)
4-chlorophenyl	N#Cc1ccc(C(Cl)Cc2ccc(Cl)cc2)cc1	N#Cc1ccc([CH]Cl)cc1 + [CH2]c1ccc(Cl)cc1	271
propynyl	CC#CCC(Cl)c1ccc(C#N)cc1	[CH2]C#CC + N#Cc1ccc([CH]Cl)cc1	271
mercapto	N#Cc1ccc(C(Cl)CS)cc1	N#Cc1ccc([CH]Cl)cc1 + [CH2]S	294
bromo	N#Cc1ccc(C(Cl)CBr)cc1	N#Cc1ccc([CH]Cl)cc1 + [CH2]Br	315
H	CC(Cl)c1ccc(C#N)cc1	[CH3] + N#Cc1ccc([CH]Cl)cc1	320
2-oxopropyl	CC(=O)CCC(Cl)c1ccc(C#N)cc1	[CH2]CC(C)=O + N#Cc1ccc([CH]Cl)cc1	326

substituent	molecule	product	bond dissociation enthalpy (kJ/mol)
H	O=C(CC1CC1)Nc1ccccc1	O=C(CC1CC1)Nc1[c]cccc1 + [H]	473
aminomethyl	NCc1cccc(NC(=O)CC2CC2)c1	NCc1cc[c]c(NC(=O)CC2CC2)c1 + [H]	473
formyl	O=Cc1cccc(NC(=O)CC2CC2)c1	O=Cc1cc[c]c(NC(=O)CC2CC2)c1 + [H]	474
acetyl	CC(=O)c1cccc(NC(=O)CC2CC2)c1	CC(=O)c1cc[c]c(NC(=O)CC2CC2)c1 + [H]	475
methylsulfonyl	CS(=O)(=O)c1cccc(NC(=O)CC2CC2)c1	CS(=O)(=O)c1cc[c]c(NC(=O)CC2CC2)c1 + [H]	475
isopropyl	CC(C)c1cccc(NC(=O)CC2CC2)c1	CC(C)c1cc[c]c(NC(=O)CC2CC2)c1 + [H]	476
acetamido	CC(=O)Nc1cccc(NC(=O)CC2CC2)c1	CC(=O)Nc1cc[c]c(NC(=O)CC2CC2)c1 + [H]	476
chloro	O=C(CC1CC1)Nc1cccc(Cl)c1	O=C(CC1CC1)Nc1[c]ccc(Cl)c1 + [H]	476
methylthio	CSc1cccc(NC(=O)CC2CC2)c1	CSc1cc[c]c(NC(=O)CC2CC2)c1 + [H]	476
methoxy	COc1cccc(NC(=O)CC2CC2)c1	COc1cc[c]c(NC(=O)CC2CC2)c1 + [H]	477
amino	Nc1cccc(NC(=O)CC2CC2)c1	Nc1cc[c]c(NC(=O)CC2CC2)c1 + [H]	477
hydroxy	O=C(CC1CC1)Nc1cccc(O)c1	O=C(CC1CC1)Nc1[c]ccc(O)c1 + [H]	478

## Proton affinity

substituent	molecule	product	proton affinity (kJ/mol)
cyano	N#CCNCC(F)(F)F	N#CC[NH2+]CC(F)(F)F	818
bromo	FC(F)(F)CNCBr	FC(F)(F)C[NH2+]CBr	828
hydroxy	OCNCC(F)(F)F	OC[NH2+]CC(F)(F)F	866
mercapto	FC(F)(F)CNCS	FC(F)(F)C[NH2+]CS	866
ethynyl	C#CCNCC(F)(F)F	C#CC[NH2+]CC(F)(F)F	874
acetyl	CC(=O)CNCC(F)(F)F	CC(=O)C[NH2+]CC(F)(F)F	893
methyl	CCNCC(F)(F)F	CC[NH2+]CC(F)(F)F	895
ethyl	CCCNCC(F)(F)F	CCC[NH2+]CC(F)(F)F	901
amino	NCNCC(F)(F)F	NC[NH2+]CC(F)(F)F	902
cyclopropyl	FC(F)(F)CNCC1CC1	FC(F)(F)C[NH2+]CC1CC1	905
isopropyl	CC(C)CNCC(F)(F)F	CC(C)C[NH2+]CC(F)(F)F	906
acetamido	CC(=O)NCNCC(F)(F)F	CC(=O)NC[NH2+]CC(F)(F)F	908